Computed isomers (isolated molecules, 298.15 K):

**C10H13NO2 (±0.6 kcal/mol)**

isomer	enthalpy above the lowest of these (kcal/mol)
CC(C)OC(=O)c1ccccc1N	0.0
CCC[C@H](C(=O)O)c1ccncc1	7.2
CC(=O)Oc1ccc(C(C)C)cn1	10.6
CCNC(=O)c1cccc(CO)c1	12.0

**C10H16O2S (±0.2 kcal/mol)**

isomer	enthalpy above the lowest of these (kcal/mol)
C1CS[C@H]2[C@H](C1)CO[C@H]1OCC[C@H]12	0.0
C1CS[C@H]2[C@H](C1)CO[C@H]1OCC[C@@H]12	5.1
C1CS[C@H]2[C@@H](C1)CO[C@H]1OCC[C@@H]12	6.8
C1CS[C@H]2[C@H](C1)CO[C@@H]1OCC[C@H]12	12.9

**C6H13NOSi (±0.19 kcal/mol)**

isomer	enthalpy above the lowest of these (kcal/mol)
CC(C)[C@H]1C(=O)N[C@@H]1[SiH3]	0.0
CC(C)[C@H]1C(=O)N[C@H]1[SiH3]	1.4